Conformers, calculated (isolated molecules, atoms numbered as in the SMILES, hydrogens last, ±0.004 eV)

CC(C)[C@@H]1C[C@@H]1[SiH3]

conformer  shape             relative energy (eV)
1          C1-C2-C4-C5 154°  0.000
2          C1-C2-C4-C5 29°   0.147

CC(C)[C@@H]1C[C@H]1[SiH3]

conformer  shape             relative energy (eV)
1          C1-C2-C4-C5 -83°  0.000
2          C1-C2-C4-C5 152°  0.066
3          C1-C2-C4-C5 -78°  0.075

CC(C)[C@@H]1C[C@H]1c1ccccc1

conformer  shape                               relative energy (eV)
1          C1-C2-C4-C5 152°; C5-C6-C7-C8 33°   0.000
2          C1-C2-C4-C5 23°; C5-C6-C7-C8 30°    0.065
3          C1-C2-C4-C5 -79°; C5-C6-C7-C8 146°  0.115
4          C1-C2-C4-C5 -78°; C5-C6-C7-C8 129°  0.117

CC(C)[C@@H]1C[C@@H]1c1ccco1

conformer  shape                                 relative energy (eV)
1          C1-C2-C4-C5 156°; C5-C6-C7-C8 19°     0.000
2          C1-C2-C4-C5 31°; C5-C6-C7-C8 33°      0.125
3          C1-C2-C4-C5 -99°; C5-C6-C7-C8 41°     0.131
4          C1-C2-C4-C5 -110°; C5-C6-C7-C8 -144°  0.148
5          C1-C2-C4-C5 28°; C5-C6-C7-C8 -160°    0.153

C[C@@H]1C[C@H]1C(N)=O

conformer  shape                                 relative energy (eV)
1          C3-C4-C5-N6 -148°; C4-C5-N6-H15 -9°   0.000
2          C3-C4-C5-N6 34°; C4-C5-N6-H15 1°      0.126
3          C3-C4-C5-N6 -49°; C4-C5-N6-H15 -176°  0.193

C[C@@H]1C[C@@H]1CC#N

conformer  shape              relative energy (eV)
1          C3-C4-C5-C6 -150°  0.000
2          C3-C4-C5-C6 84°    0.019